## Conformers (computed, isolated molecules, atoms numbered as in the SMILES, hydrogens last, ±0.1 kcal/mol)

### CSc1nnc(/C=N\OB(O)OCO)s1

| conformer | shape | energy above the lowest (kcal/mol) |
| --- | --- | --- |
| 1 | C1-S2-C3-N4 0°; N5-C6-C7-N8 -180°; C7-N8-O9-B10 -179°; N8-O9-B10-O11 0°; O9-B10-O11-H20 0°; hydrogen bond O11-H···N8 2.16 Å | 0.00 |
| 2 | C1-S2-C3-N4 0°; N5-C6-C7-N8 -179°; C7-N8-O9-B10 -176°; N8-O9-B10-O11 1°; O9-B10-O11-H20 -1°; hydrogen bond O11-H···N8 2.16 Å | 0.88 |
| 3 | C1-S2-C3-N4 0°; N5-C6-C7-N8 179°; C7-N8-O9-B10 -174°; N8-O9-B10-O11 -172°; O9-B10-O11-H20 -178°; hydrogen bond O14-H···N8 2.05 Å | 2.02 |
| 4 | C1-S2-C3-N4 1°; N5-C6-C7-N8 -180°; C7-N8-O9-B10 179°; N8-O9-B10-O11 172°; O9-B10-O11-H20 -5° | 6.86 |
| 5 | C1-S2-C3-N4 114°; N5-C6-C7-N8 179°; C7-N8-O9-B10 -179°; N8-O9-B10-O11 -179°; O9-B10-O11-H20 1° | 7.81 |

### C/C=C/C=C/C=C\Cc1ccccc1

| conformer | shape | energy above the lowest (kcal/mol) |
| --- | --- | --- |
| 1 | C2-C3-C4-C5 179°; C4-C5-C6-C7 178°; C6-C7-C8-C9 -111°; C7-C8-C9-C10 -123° | 0.00 |
| 2 | C2-C3-C4-C5 180°; C4-C5-C6-C7 178°; C6-C7-C8-C9 73°; C7-C8-C9-C10 29° | 1.17 |
| 3 | C2-C3-C4-C5 180°; C4-C5-C6-C7 35°; C6-C7-C8-C9 -102°; C7-C8-C9-C10 -156° | 2.62 |
| 4 | C2-C3-C4-C5 -25°; C4-C5-C6-C7 -180°; C6-C7-C8-C9 -110°; C7-C8-C9-C10 -117° | 3.19 |

### C/C=C/C=C\C=C\Cc1ccccc1

| conformer | shape | energy above the lowest (kcal/mol) |
| --- | --- | --- |
| 1 | C2-C3-C4-C5 -180°; C4-C5-C6-C7 180°; C6-C7-C8-C9 0°; C7-C8-C9-C10 -88° | 0.00 |
| 2 | C2-C3-C4-C5 -179°; C4-C5-C6-C7 -180°; C6-C7-C8-C9 122°; C7-C8-C9-C10 126° | 0.37 |
| 3 | C2-C3-C4-C5 -180°; C4-C5-C6-C7 -180°; C6-C7-C8-C9 119°; C7-C8-C9-C10 -64° | 0.39 |

### CC(=O)OC[C@H](O)[C@H](O)CO

| conformer | shape | energy above the lowest (kcal/mol) |
| --- | --- | --- |
| 1 | C1-C2-O4-C5 -176°; C2-O4-C5-C6 -88°; O4-C5-C6-O7 60°; C5-C6-O7-H18 18°; C5-C6-C8-O9 -60°; hydrogen bond O7-H···O3 1.98 Å; hydrogen bond O9-H···O11 2.19 Å | 0.00 |
| 2 | C1-C2-O4-C5 175°; C2-O4-C5-C6 76°; O4-C5-C6-O7 -87°; C5-C6-O7-H18 33°; C5-C6-C8-O9 -68°; hydrogen bond O7-H···O3 1.84 Å; hydrogen bond O11-H···O7 1.97 Å | 0.20 |
| 3 | C1-C2-O4-C5 -177°; C2-O4-C5-C6 -85°; O4-C5-C6-O7 -54°; C5-C6-O7-H18 42°; C5-C6-C8-O9 66°; hydrogen bond O9-H···O7 2.18 Å | 0.36 |
| 4 | C1-C2-O4-C5 -176°; C2-O4-C5-C6 -75°; O4-C5-C6-O7 92°; C5-C6-O7-H18 -40°; C5-C6-C8-O9 -49°; hydrogen bond O7-H···O3 1.92 Å | 0.37 |
| 5 | C1-C2-O4-C5 -178°; C2-O4-C5-C6 -88°; O4-C5-C6-O7 57°; C5-C6-O7-H18 27°; C5-C6-C8-O9 -156°; hydrogen bond O7-H···O3 2.03 Å; hydrogen bond O9-H···O11 2.13 Å; hydrogen bond O11-H···O7 1.97 Å | 0.39 |

### C#CCCC(=O)O/N=C/CC(=O)O

| conformer | shape | energy above the lowest (kcal/mol) |
| --- | --- | --- |
| 1 | C2-C3-C4-C5 -180°; C3-C4-C5-O6 0°; C4-C5-O7-N8 179°; C5-O7-N8-C9 -179°; N8-C9-C10-C11 -127° | 0.00 |
| 2 | C2-C3-C4-C5 180°; C3-C4-C5-O6 -1°; C4-C5-O7-N8 1°; C5-O7-N8-C9 -177°; N8-C9-C10-C11 -127° | 0.27 |
| 3 | C2-C3-C4-C5 179°; C3-C4-C5-O6 0°; C4-C5-O7-N8 0°; C5-O7-N8-C9 -180°; N8-C9-C10-C11 -130° | 0.28 |
| 4 | C2-C3-C4-C5 179°; C3-C4-C5-O6 -1°; C4-C5-O7-N8 179°; C5-O7-N8-C9 178°; N8-C9-C10-C11 122° | 1.02 |
| 5 | C2-C3-C4-C5 -179°; C3-C4-C5-O6 94°; C4-C5-O7-N8 175°; C5-O7-N8-C9 179°; N8-C9-C10-C11 -129° | 1.23 |

### CC(=O)c1cccc(C(C)=O)n1

| conformer | shape | energy above the lowest (kcal/mol) |
| --- | --- | --- |
| 1 | C1-C2-C4-C5 -180°; C7-C8-C9-C10 180° | 0.00 |
| 2 | C1-C2-C4-C5 0°; C7-C8-C9-C10 -180° | 5.04 |